# Electron affinities of radicals, computed (isolated molecules, 298.15 K, from a machine-learned potential, ±0.5 kcal/mol)

radical: anion; electron affinity (kcal/mol)
CC(C)(C)[CH]C(=O)F: CC(C)(C)[CH-]C(=O)F; 47.0
[CH2]C(=O)c1cccc(C(N)=O)n1: [CH2-]C(=O)c1cccc(C(N)=O)n1; 54.5
CCC[N]S(=O)(=O)c1cccc(N(C)C)c1: CCC[N-]S(=O)(=O)c1cccc(N(C)C)c1; 70.7
CC(=O)c1cccc(C([NH])=O)n1: CC(=O)c1cccc(C([NH-])=O)n1; 75.0
N#CC1=C[N]C(CN)=N1: N#Cc1c[n-]c(CN)n1; 81.5